One bond to hydrogen stretched or pressed: computed positions (Å) and forces (kcal/mol/Å, ±0.2); atoms in the order of the SMILES, hydrogens last

molecule	bond	relaxed length (Å)	length (Å)	force on H, away from its neighbour (kcal/mol/Å)	energy above the relaxed shape (kcal/mol)
CC(=O)O/C=C\[C@@H](O)CO	C9–H19	1.088	1.196	-61.1	3.6
N#Cc1ccc([C@@H]2CCC=C[C@H]2CO)cc1	C5–H18	1.082	0.952	154.2	8.8
N[SiH2]OCc1ccc(N)cc1	Si2–H15	1.477	1.920	-73.0	22.3

CC(=O)O/C=C\[C@@H](O)CO

20
positions, forces
C -0.304 -1.557 -3.150 -0.4 0.5 0.4
C -1.244 -1.349 -2.005 0.9 -0.3 -1.0
O -2.377 -1.733 -1.937 -0.8 -0.2 0.1
O -0.622 -0.651 -1.010 0.1 0.1 0.3
C -1.356 -0.408 0.133 -0.2 0.2 0.3
C -0.848 0.336 1.112 0.2 0.3 -0.2
C 0.497 0.986 1.094 0.3 -2.3 -2.1
O 0.389 2.387 1.363 0.2 0.2 0.7
C 1.395 0.451 2.192 10.4 -52.6 -8.0
O 2.650 1.093 2.184 -0.6 -3.3 0.2
H -0.833 -2.028 -3.970 0.0 0.0 0.1
H 0.522 -2.188 -2.827 0.2 -0.2 0.1
H 0.114 -0.603 -3.463 0.0 0.0 -0.1
H -2.333 -0.863 0.152 0.1 0.0 0.0
H -1.462 0.493 1.989 -0.1 -0.1 0.1
H 0.987 0.828 0.131 -0.1 0.0 0.4
H -0.103 2.796 0.648 0.1 -0.3 0.2
H 0.889 0.581 3.154 0.7 -2.3 -0.2
H 1.590 -0.716 2.018 -10.4 59.5 8.9
H 2.470 2.037 2.175 -0.6 0.8 -0.2

N#Cc1ccc([C@@H]2CCC=C[C@H]2CO)cc1

31
positions, forces
N -5.944 0.206 -2.073 1.2 0.0 0.3
C -4.831 0.157 -1.751 -1.0 0.1 -0.3
C -3.455 0.091 -1.352 -1.1 -0.6 0.2
C -3.038 -0.895 -0.455 -0.3 2.6 -2.3
C -1.706 -0.959 -0.077 -42.8 105.1 -94.9
C -0.769 -0.053 -0.581 -0.9 2.5 -2.3
C 0.678 -0.123 -0.168 -0.1 0.2 -0.9
C 1.294 -1.500 -0.421 0.5 0.2 0.8
C 2.799 -1.461 -0.184 -0.4 -0.4 0.0
C 3.128 -0.788 1.115 -0.7 0.3 0.2
C 2.249 -0.043 1.789 0.2 -0.2 -0.1
C 0.862 0.280 1.301 -0.4 0.0 0.5
C 0.573 1.765 1.515 -0.2 -0.1 0.1
O 1.416 2.602 0.740 0.0 0.2 -0.2
C -1.203 0.929 -1.471 0.3 0.6 -0.1
C -2.535 1.008 -1.859 0.9 -0.7 0.5
H -3.757 -1.601 -0.064 0.1 -0.1 0.1
H -1.432 -1.635 0.534 44.7 -109.6 98.9
H 1.230 0.605 -0.770 -0.3 -0.3 0.2
H 0.843 -2.230 0.257 -0.2 -0.3 0.2
H 1.075 -1.826 -1.438 -0.2 -0.1 -0.6
H 3.293 -0.936 -1.006 0.2 0.0 -0.2
H 3.207 -2.474 -0.182 -0.1 0.3 -0.1
H 4.118 -0.939 1.526 0.4 0.0 0.1
H 2.536 0.383 2.746 0.1 0.0 0.0
H 0.135 -0.269 1.915 0.2 0.1 0.0
H -0.444 2.001 1.205 0.2 -0.2 0.1
H 0.666 2.001 2.580 -0.1 0.0 -0.1
H 2.327 2.383 0.955 0.1 -0.1 0.0
H -0.490 1.645 -1.858 -0.2 -0.2 0.1
H -2.863 1.770 -2.549 -0.2 0.5 -0.3

N[SiH2]OCc1ccc(N)cc1

23
positions, forces
N -0.115 -2.305 1.175 4.7 2.7 -1.2
Si 0.950 -2.738 -0.084 53.8 19.2 16.1
O 0.672 -2.127 -1.585 4.6 -2.3 6.9
C 1.022 -0.792 -1.941 1.5 3.8 -0.6
C 0.385 0.224 -1.036 0.0 -0.1 0.1
C -0.980 0.498 -1.126 0.4 -0.4 0.1
C -1.597 1.366 -0.240 -0.7 0.4 0.2
C -0.859 1.990 0.772 0.1 -0.1 -0.1
N -1.466 2.913 1.621 0.2 0.2 0.7
C 0.507 1.724 0.865 0.0 0.1 -0.3
C 1.116 0.853 -0.032 0.5 0.0 -0.1
H -1.035 -2.711 1.210 0.6 -1.3 -0.7
H -0.138 -1.350 1.499 0.4 -0.4 -0.1
H 0.841 -4.192 -0.259 2.6 1.3 0.6
H 2.702 -2.161 0.450 -66.6 -21.5 -20.8
H 2.110 -0.678 -1.912 -1.2 -0.9 0.1
H 0.693 -0.654 -2.969 -0.3 -0.4 -0.2
H -1.569 0.013 -1.893 -0.2 -0.1 -0.3
H -2.656 1.573 -0.331 0.3 0.0 0.0
H -2.455 2.783 1.745 -0.2 -0.1 -0.1
H -0.997 3.043 2.503 -0.1 -0.1 -0.5
H 1.096 2.208 1.634 -0.1 -0.1 -0.1
H 2.176 0.653 0.060 -0.3 -0.2 0.0